Computed deprotonation enthalpies (isolated molecules, 298.15 K, ±2 kJ/mol)

CCC#CCCN:

{"ion_formed": "CCC#CCC[NH-]", "atom": "N", "deprotonation_enthalpy_kj_per_mol": 1646.8}

CCC#CC[N+](=O)[O-]:

{"ion_formed": "CCC#C[CH-][N+](=O)[O-]", "atom": "C", "deprotonation_enthalpy_kj_per_mol": 1434.2}

CCCC#CCC(=O)O:

{"ion_formed": "CCCC#CCC(=O)[O-]", "atom": "O", "deprotonation_enthalpy_kj_per_mol": 1422.6}
{"ion_formed": "CCCC#C[CH-]C(=O)O", "atom": "C", "deprotonation_enthalpy_kj_per_mol": 1476.6}

CCCC#CCC(=O)OC:

{"ion_formed": "CCCC#C[CH-]C(=O)OC", "atom": "C", "deprotonation_enthalpy_kj_per_mol": 1487.4}